## Heats of reaction, calculated (isolated molecules, 298.15 K, ±3 kJ/mol)

{"reaction": "CC(=O)c1cc([N+](=O)[O-])no1 + methylamine (CN) ⇌ CN=C(C)c1cc([N+](=O)[O-])no1 + water (O)", "reaction_enthalpy_kj_per_mol": -15}
{"reaction": "CC(=O)c1cc([N+](=O)[O-])no1 + hydrogen ([H][H]) ⇌ CC(O)c1cc([N+](=O)[O-])no1", "reaction_enthalpy_kj_per_mol": -65}
{"reaction": "CC(=O)c1cc([N+](=O)[O-])no1 + hydroxylamine (NO) ⇌ CC(=NO)c1cc([N+](=O)[O-])no1 + water (O)", "reaction_enthalpy_kj_per_mol": -54}
{"reaction": "CC(=O)c1cc([N+](=O)[O-])no1 + water (O) ⇌ CC(O)(O)c1cc([N+](=O)[O-])no1", "reaction_enthalpy_kj_per_mol": -20}
{"reaction": "CC(=O)c1cc([N+](=O)[O-])no1 + methane (C) ⇌ acetaldehyde (CC=O) + Cc1cc([N+](=O)[O-])no1", "reaction_enthalpy_kj_per_mol": 17}
{"reaction": "CC(=O)c1cc([N+](=O)[O-])no1 + methanol (CO) ⇌ COC(C)(O)c1cc([N+](=O)[O-])no1", "reaction_enthalpy_kj_per_mol": -40}
{"reaction": "CC(=O)c1cc([N+](=O)[O-])no1 + chlorine (ClCl) ⇌ O=C(CCl)c1cc([N+](=O)[O-])no1 + hydrogen chloride (Cl)", "reaction_enthalpy_kj_per_mol": -93}
{"reaction": "CC(=O)c1cc([N+](=O)[O-])no1 + chlorine (ClCl) ⇌ CC(=O)c1onc([N+](=O)[O-])c1Cl + hydrogen chloride (Cl)", "reaction_enthalpy_kj_per_mol": -82}
{"reaction": "O=C(O)C(COC(F)(F)F)=NO + methylamine (CN) ⇌ CNC(=O)C(COC(F)(F)F)=NO + water (O)", "reaction_enthalpy_kj_per_mol": -46}
{"reaction": "O=C(O)C(COC(F)(F)F)=NO + methanol (CO) ⇌ COC(=O)C(COC(F)(F)F)=NO + water (O)", "reaction_enthalpy_kj_per_mol": -20}
{"reaction": "O=C(O)C(COC(F)(F)F)=NO + chlorine (ClCl) ⇌ O=C(O)C(=NO)C(Cl)OC(F)(F)F + hydrogen chloride (Cl)", "reaction_enthalpy_kj_per_mol": -103}
{"reaction": "O=C(O)C(COC(F)(F)F)=NO + methane (C) ⇌ CC(=NO)C(=O)O + COC(F)(F)F", "reaction_enthalpy_kj_per_mol": -10}
{"reaction": "O=C(O)C(COC(F)(F)F)=NO + hydrogen ([H][H]) ⇌ O=C(O)C(COC(F)(F)F)NO", "reaction_enthalpy_kj_per_mol": -75}
{"reaction": "O=C(O)C(COC(F)(F)F)=NO ⇌ ON=CCOC(F)(F)F + carbon dioxide (O=C=O)", "reaction_enthalpy_kj_per_mol": -41}
{"reaction": "O=C(O)C(COC(F)(F)F)=NO + methane (C) ⇌ CCOC(F)(F)F + O=C(O)C=NO", "reaction_enthalpy_kj_per_mol": 5}
{"reaction": "O=CCC(=O)C(=O)Cc1ccc([N+](=O)[O-])cc1 + methane (C) ⇌ CCc1ccc([N+](=O)[O-])cc1 + O=CCC(=O)C=O", "reaction_enthalpy_kj_per_mol": 43}
{"reaction": "O=CCC(=O)C(=O)Cc1ccc([N+](=O)[O-])cc1 + chlorine (ClCl) ⇌ O=CC(Cl)C(=O)C(=O)Cc1ccc([N+](=O)[O-])cc1 + hydrogen chloride (Cl)", "reaction_enthalpy_kj_per_mol": -98}
{"reaction": "O=CCC(=O)C(=O)Cc1ccc([N+](=O)[O-])cc1 + methylamine (CN) ⇌ CN=C(Cc1ccc([N+](=O)[O-])cc1)C(=O)CC=O + water (O)", "reaction_enthalpy_kj_per_mol": -22}
{"reaction": "O=CCC(=O)C(=O)Cc1ccc([N+](=O)[O-])cc1 + hydrogen cyanide (C#N) ⇌ N#CC(O)CC(=O)C(=O)Cc1ccc([N+](=O)[O-])cc1", "reaction_enthalpy_kj_per_mol": -59}
{"reaction": "O=CCC(=O)C(=O)Cc1ccc([N+](=O)[O-])cc1 + chlorine (ClCl) ⇌ O=CCC(=O)C(=O)Cc1ccc([N+](=O)[O-])cc1Cl + hydrogen chloride (Cl)", "reaction_enthalpy_kj_per_mol": -120}
{"reaction": "O=CCC(=O)C(=O)Cc1ccc([N+](=O)[O-])cc1 + methylamine (CN) ⇌ CN=C(CC=O)C(=O)Cc1ccc([N+](=O)[O-])cc1 + water (O)", "reaction_enthalpy_kj_per_mol": -24}
{"reaction": "O=CCC(=O)C(=O)Cc1ccc([N+](=O)[O-])cc1 + nitric acid (O[N+](=O)[O-]) ⇌ O=CCC(=O)C(=O)Cc1ccc([N+](=O)[O-])cc1[N+](=O)[O-] + water (O)", "reaction_enthalpy_kj_per_mol": -110}
{"reaction": "O=CCC(=O)C(=O)Cc1ccc([N+](=O)[O-])cc1 + chlorine (ClCl) ⇌ O=CCC(=O)C(=O)Cc1ccc([N+](=O)[O-])c(Cl)c1 + hydrogen chloride (Cl)", "reaction_enthalpy_kj_per_mol": -93}
{"reaction": "FC(F)(F)C(c1nncs1)C1CCNC1 + methane (C) ⇌ CC1CCNC1 + FC(F)(F)Cc1nncs1", "reaction_enthalpy_kj_per_mol": 19}
{"reaction": "FC(F)(F)C(c1nncs1)C1CCNC1 + chlorine (ClCl) ⇌ FC(F)(F)C(c1nncs1)C1(Cl)CCNC1 + hydrogen chloride (Cl)", "reaction_enthalpy_kj_per_mol": -123}
{"reaction": "FC(F)(F)C(c1nncs1)C1CCNC1 + methane (C) ⇌ Cc1nncs1 + FC(F)(F)CC1CCNC1", "reaction_enthalpy_kj_per_mol": 3}
{"reaction": "FC(F)(F)C(c1nncs1)C1CCNC1 + chlorine (ClCl) ⇌ FC(F)(F)C(c1nnc(Cl)s1)C1CCNC1 + hydrogen chloride (Cl)", "reaction_enthalpy_kj_per_mol": -105}
{"reaction": "FC(F)(F)C(c1nncs1)C1CCNC1 + chlorine (ClCl) ⇌ FC(F)(F)C(c1nncs1)C1CNC(Cl)C1 + hydrogen chloride (Cl)", "reaction_enthalpy_kj_per_mol": -152}
{"reaction": "FC(F)(F)C(c1nncs1)C1CCNC1 + nitric acid (O[N+](=O)[O-]) ⇌ O=[N+]([O-])c1nnc(C(C2CCNC2)C(F)(F)F)s1 + water (O)", "reaction_enthalpy_kj_per_mol": -82}
{"reaction": "COC(=O)COc1cccc(Br)c1 + methane (C) ⇌ methyl acetate (COC(C)=O) + COc1cccc(Br)c1", "reaction_enthalpy_kj_per_mol": 2}
{"reaction": "COC(=O)COc1cccc(Br)c1 + nitric acid (O[N+](=O)[O-]) ⇌ COC(=O)COc1ccc([N+](=O)[O-])c(Br)c1 + water (O)", "reaction_enthalpy_kj_per_mol": -100}
{"reaction": "COC(=O)COc1cccc(Br)c1 + chlorine (ClCl) ⇌ COC(=O)C(Cl)Oc1cccc(Br)c1 + hydrogen chloride (Cl)", "reaction_enthalpy_kj_per_mol": -113}
{"reaction": "COC(=O)COc1cccc(Br)c1 + chlorine (ClCl) ⇌ O=C(COc1cccc(Br)c1)OCCl + hydrogen chloride (Cl)", "reaction_enthalpy_kj_per_mol": -116}
{"reaction": "COC(=O)COc1cccc(Br)c1 + methane (C) ⇌ CCOc1cccc(Br)c1 + methyl formate (COC=O)", "reaction_enthalpy_kj_per_mol": 18}
{"reaction": "COC(=O)COc1cccc(Br)c1 + hydrogen chloride (Cl) ⇌ COC(=O)COc1cccc(Cl)c1 + hydrogen bromide (Br)", "reaction_enthalpy_kj_per_mol": 5}
{"reaction": "COC(=O)COc1cccc(Br)c1 + chlorine (ClCl) ⇌ COC(=O)COc1cc(Cl)cc(Br)c1 + hydrogen chloride (Cl)", "reaction_enthalpy_kj_per_mol": -120}
{"reaction": "COC(=O)COc1cccc(Br)c1 + chlorine (ClCl) ⇌ COC(=O)COc1cccc(Br)c1Cl + hydrogen chloride (Cl)", "reaction_enthalpy_kj_per_mol": -106}
{"reaction": "CC(=O)c1cscc1C + methanol (CO) ⇌ COC(C)(O)c1cscc1C", "reaction_enthalpy_kj_per_mol": -28}
{"reaction": "CC(=O)c1cscc1C + methane (C) ⇌ acetaldehyde (CC=O) + Cc1cscc1C", "reaction_enthalpy_kj_per_mol": 43}
{"reaction": "CC(=O)c1cscc1C + hydroxylamine (NO) ⇌ CC(=NO)c1cscc1C + water (O)", "reaction_enthalpy_kj_per_mol": -40}
{"reaction": "CC(=O)c1cscc1C + hydrogen ([H][H]) ⇌ Cc1cscc1C(C)O", "reaction_enthalpy_kj_per_mol": -48}
{"reaction": "CC(=O)c1cscc1C + water (O) ⇌ Cc1cscc1C(C)(O)O", "reaction_enthalpy_kj_per_mol": -8}
{"reaction": "CC(=O)c1cscc1C + chlorine (ClCl) ⇌ CC(=O)c1csc(Cl)c1C + hydrogen chloride (Cl)", "reaction_enthalpy_kj_per_mol": -108}
{"reaction": "CC(=O)c1cscc1C + nitric acid (O[N+](=O)[O-]) ⇌ CC(=O)c1c(C)csc1[N+](=O)[O-] + water (O)", "reaction_enthalpy_kj_per_mol": -90}
{"reaction": "CC(=O)c1cscc1C + nitric acid (O[N+](=O)[O-]) ⇌ CC(=O)c1csc([N+](=O)[O-])c1C + water (O)", "reaction_enthalpy_kj_per_mol": -101}
{"reaction": "CS(=O)(=O)N1CCC([N+](=O)[O-])CC1 + 3 hydrogen ([H][H]) ⇌ CS(=O)(=O)N1CCC(N)CC1 + 2 water (O)", "reaction_enthalpy_kj_per_mol": -438}
{"reaction": "CS(=O)(=O)N1CCC([N+](=O)[O-])CC1 + chlorine (ClCl) ⇌ CS(=O)(=O)N1CCC([N+](=O)[O-])C(Cl)C1 + hydrogen chloride (Cl)", "reaction_enthalpy_kj_per_mol": -120}
{"reaction": "CS(=O)(=O)N1CCC([N+](=O)[O-])CC1 + chlorine (ClCl) ⇌ O=[N+]([O-])C1CCN(S(=O)(=O)CCl)CC1 + hydrogen chloride (Cl)", "reaction_enthalpy_kj_per_mol": -97}
{"reaction": "CN(C)c1cc(N)cc(O)c1 + chlorine (ClCl) ⇌ CN(C)c1cc(O)cc(N)c1Cl + hydrogen chloride (Cl)", "reaction_enthalpy_kj_per_mol": -118}
{"reaction": "CN(C)c1cc(N)cc(O)c1 + chlorine (ClCl) ⇌ CN(C)c1cc(N)c(Cl)c(O)c1 + hydrogen chloride (Cl)", "reaction_enthalpy_kj_per_mol": -132}
{"reaction": "CN(C)c1cc(N)cc(O)c1 + nitric acid (O[N+](=O)[O-]) ⇌ CN(C)c1cc(N)cc(O)c1[N+](=O)[O-] + water (O)", "reaction_enthalpy_kj_per_mol": -128}
{"reaction": "CN(C)c1cc(N)cc(O)c1 + nitric acid (O[N+](=O)[O-]) ⇌ CN(C)c1cc(N)c([N+](=O)[O-])c(O)c1 + water (O)", "reaction_enthalpy_kj_per_mol": -161}
{"reaction": "CN(C)c1cc(N)cc(O)c1 + chlorine (ClCl) ⇌ CN(CCl)c1cc(N)cc(O)c1 + hydrogen chloride (Cl)", "reaction_enthalpy_kj_per_mol": -140}
{"reaction": "COC(=O)c1c[nH]c2cc(OC)ccc12 + chlorine (ClCl) ⇌ COc1ccc2c(C(=O)OCCl)c[nH]c2c1 + hydrogen chloride (Cl)", "reaction_enthalpy_kj_per_mol": -115}
{"reaction": "COC(=O)c1c[nH]c2cc(OC)ccc12 + nitric acid (O[N+](=O)[O-]) ⇌ COC(=O)c1c[nH]c2cc(OC)c([N+](=O)[O-])cc12 + water (O)", "reaction_enthalpy_kj_per_mol": -105}
{"reaction": "COC(=O)c1c[nH]c2cc(OC)ccc12 + nitric acid (O[N+](=O)[O-]) ⇌ COC(=O)c1c[nH]c2cc(OC)cc([N+](=O)[O-])c12 + water (O)", "reaction_enthalpy_kj_per_mol": -103}
{"reaction": "COC(=O)c1c[nH]c2cc(OC)ccc12 + chlorine (ClCl) ⇌ COC(=O)c1c[nH]c2cc(OC)c(Cl)cc12 + hydrogen chloride (Cl)", "reaction_enthalpy_kj_per_mol": -113}
{"reaction": "COC(=O)c1c[nH]c2cc(OC)ccc12 + methane (C) ⇌ methyl formate (COC=O) + COc1ccc2c(C)c[nH]c2c1", "reaction_enthalpy_kj_per_mol": 51}
{"reaction": "COC(=O)c1c[nH]c2cc(OC)ccc12 + chlorine (ClCl) ⇌ COC(=O)c1c[nH]c2cc(OCCl)ccc12 + hydrogen chloride (Cl)", "reaction_enthalpy_kj_per_mol": -128}
{"reaction": "COC(=O)c1c[nH]c2cc(OC)ccc12 + water (O) ⇌ methanol (CO) + COc1ccc2c(C(=O)O)c[nH]c2c1", "reaction_enthalpy_kj_per_mol": 19}
{"reaction": "COC(=O)c1c[nH]c2cc(OC)ccc12 + chlorine (ClCl) ⇌ COC(=O)c1c[nH]c2cc(OC)cc(Cl)c12 + hydrogen chloride (Cl)", "reaction_enthalpy_kj_per_mol": -100}
{"reaction": "CC(=O)OC(O)C(=O)OCS(C)(=O)=O + chlorine (ClCl) ⇌ CC(=O)OC(O)C(=O)OCS(=O)(=O)CCl + hydrogen chloride (Cl)", "reaction_enthalpy_kj_per_mol": -90}
{"reaction": "CC(=O)OC(O)C(=O)OCS(C)(=O)=O + water (O) ⇌ acetic acid (CC(=O)O) + CS(=O)(=O)COC(=O)C(O)O", "reaction_enthalpy_kj_per_mol": 9}
{"reaction": "CC(=O)OC(O)C(=O)OCS(C)(=O)=O ⇌ CC(=O)OC(=O)C(=O)OCS(C)(=O)=O + hydrogen ([H][H])", "reaction_enthalpy_kj_per_mol": 80}
{"reaction": "CC(=O)OC(O)C(=O)OCS(C)(=O)=O + methane (C) ⇌ ethane (CC) + CS(=O)(=O)COC(=O)C(O)OC=O", "reaction_enthalpy_kj_per_mol": 48}
{"reaction": "CC(=O)OC(O)C(=O)OCS(C)(=O)=O + water (O) ⇌ CC(=O)OC(O)C(=O)O + CS(=O)(=O)CO", "reaction_enthalpy_kj_per_mol": 0}
{"reaction": "CC(=O)OC(O)C(=O)OCS(C)(=O)=O + methane (C) ⇌ CC(=O)OC(C)O + CS(=O)(=O)COC=O", "reaction_enthalpy_kj_per_mol": 13}
{"reaction": "CC(=O)OC(O)C(=O)OCS(C)(=O)=O + chlorine (ClCl) ⇌ CC(=O)OC(O)(Cl)C(=O)OCS(C)(=O)=O + hydrogen chloride (Cl)", "reaction_enthalpy_kj_per_mol": -118}
{"reaction": "CCOc1cccc(SCC2Cc3cnsc32)c1 + chlorine (ClCl) ⇌ ClCCOc1cccc(SCC2Cc3cnsc32)c1 + hydrogen chloride (Cl)", "reaction_enthalpy_kj_per_mol": -105}
{"reaction": "CCOc1cccc(SCC2Cc3cnsc32)c1 + methane (C) ⇌ ethane (CC) + COc1cccc(SCC2Cc3cnsc32)c1", "reaction_enthalpy_kj_per_mol": 28}
{"reaction": "CCOc1cccc(SCC2Cc3cnsc32)c1 + chlorine (ClCl) ⇌ CCOc1cccc(SCC2Cc3cnsc32)c1Cl + hydrogen chloride (Cl)", "reaction_enthalpy_kj_per_mol": -106}
{"reaction": "CCOc1cccc(SCC2Cc3cnsc32)c1 + hydrogen peroxide (OO) ⇌ CCOc1cccc(S(=O)CC2Cc3cnsc32)c1 + water (O)", "reaction_enthalpy_kj_per_mol": -207}
{"reaction": "CCOc1cccc(SCC2Cc3cnsc32)c1 + nitric acid (O[N+](=O)[O-]) ⇌ CCOc1cc(SCC2Cc3cnsc32)cc([N+](=O)[O-])c1 + water (O)", "reaction_enthalpy_kj_per_mol": -122}
{"reaction": "CCOc1cccc(SCC2Cc3cnsc32)c1 + chlorine (ClCl) ⇌ CCOc1cccc(SCC2Cc3c(Cl)nsc32)c1 + hydrogen chloride (Cl)", "reaction_enthalpy_kj_per_mol": -119}
{"reaction": "CCOc1cccc(SCC2Cc3cnsc32)c1 + chlorine (ClCl) ⇌ CCOc1cccc(SCC2(Cl)Cc3cnsc32)c1 + hydrogen chloride (Cl)", "reaction_enthalpy_kj_per_mol": -127}
{"reaction": "CCOc1cccc(SCC2Cc3cnsc32)c1 + nitric acid (O[N+](=O)[O-]) ⇌ CCOc1cccc(SCC2Cc3c([N+](=O)[O-])nsc32)c1 + water (O)", "reaction_enthalpy_kj_per_mol": -105}
{"reaction": "CCC1CCN(SC)CC1 + chlorine (ClCl) ⇌ CCC1CCN(SC)C(Cl)C1 + hydrogen chloride (Cl)", "reaction_enthalpy_kj_per_mol": -148}
{"reaction": "CCC1CCN(SC)CC1 + chlorine (ClCl) ⇌ CCC1CCN(SC)CC1Cl + hydrogen chloride (Cl)", "reaction_enthalpy_kj_per_mol": -125}
{"reaction": "CCC1CCN(SC)CC1 + methane (C) ⇌ ethane (CC) + CSN1CCC(C)CC1", "reaction_enthalpy_kj_per_mol": 9}